**Bond strengths, computed (gas phase, 298.15 K, some bonds left out, ±0.02 eV)**

**N#Cc1n[nH]cc1C(O)C1CCCO1**

bond	radicals formed	bond dissociation enthalpy (eV)
C-C	[C]#N + OC(c1[c]n[nH]c1)C1CCCO1	5.986
C-C	N#Cc1[c]c[nH]n1 + O[CH]C1CCCO1	4.766
C-O	N#Cc1n[nH]cc1[CH]C1CCCO1 + hydroxyl radical ([OH])	3.788
C-C	N#Cc1n[nH]cc1[CH]O + [CH]1CCCO1	3.298
N-H	N#CC1=N[N]C=C1C(O)C1CCCO1 + hydrogen atom ([H])	4.763
C-H	N#Cc1n[nH][c]c1C(O)C1CCCO1 + hydrogen atom ([H])	5.260
C-H	N#Cc1n[nH]cc1[C](O)C1CCCO1 + hydrogen atom ([H])	3.686
O-H	N#Cc1n[nH]cc1C([O])C1CCCO1 + hydrogen atom ([H])	4.716
C-H	N#Cc1n[nH]cc1C(O)[C]1CCCO1 + hydrogen atom ([H])	4.091
C-H	N#Cc1n[nH]cc1C(O)C1[CH]CCO1 + hydrogen atom ([H])	4.264
C-H	N#Cc1n[nH]cc1C(O)C1C[CH]CO1 + hydrogen atom ([H])	4.263
C-H	N#Cc1n[nH]cc1C(O)C1CC[CH]O1 + hydrogen atom ([H])	4.088

**C=CC(CN)CCC(C)=O**

bond	radicals formed	bond dissociation enthalpy (eV)
C-C	vinyl radical ([CH]=C) + CC(=O)CC[CH]CN	4.338
C-C	C=C[CH]CCC(C)=O + [CH2]N	2.956
C-N	[CH2]C(C=C)CCC(C)=O + amino radical ([NH2])	3.743
C-C	C=C[CH]CN + [CH2]CC(C)=O	3.303
C-C	[CH2]C(C=C)CN + [CH2]C(C)=O	3.673
C-C	[CH2]CC(C=C)CN + acetyl radical (C[C]=O)	3.646
C-C	C=CC(CN)CC[C]=O + methyl radical ([CH3])	3.698
C-H	[CH]=CC(CN)CCC(C)=O + hydrogen atom ([H])	4.826
C-H	C=[C]C(CN)CCC(C)=O + hydrogen atom ([H])	4.688
C-H	C=C[C](CN)CCC(C)=O + hydrogen atom ([H])	3.689
C-H	C=CC([CH]N)CCC(C)=O + hydrogen atom ([H])	3.984
N-H	C=CC(C[NH])CCC(C)=O + hydrogen atom ([H])	4.354
C-H	C=CC([CH]CC(C)=O)CN + hydrogen atom ([H])	4.327
C-H	C=CC(CN)C[CH]C(C)=O + hydrogen atom ([H])	3.979
C-H	[CH2]C(=O)CCC(C=C)CN + hydrogen atom ([H])	4.224

**BrC1CCCCCN1**

bond	radicals formed	bond dissociation enthalpy (eV)
C-Br	bromine atom ([Br]) + [CH]1CCCCCN1	2.920
C-H	Br[C]1CCCCCN1 + hydrogen atom ([H])	4.023
C-H	BrC1C[CH]CCCN1 + hydrogen atom ([H])	4.178
C-H	BrC1CC[CH]CCN1 + hydrogen atom ([H])	4.158
C-H	BrC1CCC[CH]CN1 + hydrogen atom ([H])	4.197
C-H	BrC1CCCC[CH]N1 + hydrogen atom ([H])	3.917
N-H	BrC1CCCCC[N]1 + hydrogen atom ([H])	4.215

**O=C(OC=NO)c1nnsc1N(CF)C(F)C(=O)O**

bond	radicals formed	bond dissociation enthalpy (eV)
C-O	O=[C]c1nnsc1N(CF)C(F)C(=O)O + [O]C=NO	2.798
C-O	[O]C(=O)c1nnsc1N(CF)C(F)C(=O)O + [CH]=NO	4.099
N-O	[N]=COC(=O)c1nnsc1N(CF)C(F)C(=O)O + hydroxyl radical ([OH])	2.744
C-C	O=[C]OC=NO + O=C(O)C(F)N(CF)c1[c]nns1	4.652
C-N	O=C(OC=NO)c1[c]snn1 + O=C(O)C(F)[N]CF	4.361
C-N	O=C(OC=NO)c1nnsc1[N]C(F)C(=O)O + [CH2]F	3.391
C-F	[CH2]N(c1snnc1C(=O)OC=NO)C(F)C(=O)O + fluorine atom ([F])	4.688
C-N	O=C(OC=NO)c1nnsc1[N]CF + O=C(O)[CH]F	2.885
C-F	O=C(O)[CH]N(CF)c1snnc1C(=O)OC=NO + fluorine atom ([F])	4.214
C-C	O=C(OC=NO)c1nnsc1N([CH]F)CF + O=[C]O	3.672
C-O	O=[C]C(F)N(CF)c1snnc1C(=O)OC=NO + hydroxyl radical ([OH])	4.693
C-H	O=C(O[C]=NO)c1nnsc1N(CF)C(F)C(=O)O + hydrogen atom ([H])	4.674
O-H	[O]N=COC(=O)c1nnsc1N(CF)C(F)C(=O)O + hydrogen atom ([H])	3.820
C-H	O=C(OC=NO)c1nnsc1N([CH]F)C(F)C(=O)O + hydrogen atom ([H])	4.247
C-H	O=C(O)[C](F)N(CF)c1snnc1C(=O)OC=NO + hydrogen atom ([H])	3.858
O-H	[O]C(=O)C(F)N(CF)c1snnc1C(=O)OC=NO + hydrogen atom ([H])	4.784

**CC(CF)CCO**

bond	radicals formed	bond dissociation enthalpy (eV)
C-C	methyl radical ([CH3]) + OCC[CH]CF	3.799
C-C	C[CH]CCO + [CH2]F	3.932
C-F	[CH2]C(C)CCO + fluorine atom ([F])	4.925
C-C	C[CH]CF + [CH2]CO	3.856
C-C	[CH2]C(C)CF + [CH2]O	3.760
C-O	[CH2]CC(C)CF + hydroxyl radical ([OH])	4.082
C-H	[CH2]C(CF)CCO + hydrogen atom ([H])	4.416
C-H	C[C](CF)CCO + hydrogen atom ([H])	4.135
C-H	CC([CH]F)CCO + hydrogen atom ([H])	4.330
C-H	CC([CH]CO)CF + hydrogen atom ([H])	4.279
C-H	CC(CF)C[CH]O + hydrogen atom ([H])	4.080
O-H	CC(CF)CC[O] + hydrogen atom ([H])	4.567

**C(=Nc1nnns1)N1CCCC(CCCC2CCNCC2)C1**

bond	radicals formed	bond dissociation enthalpy (eV)
C-N	[N]=CN1CCCC(CCCC2CCNCC2)C1 + [c]1nnns1	4.546
C-N	[CH]=Nc1nnns1 + C1C[N]CC(CCCC2CCNCC2)C1	4.419
C-C	[CH]1CCCN(C=Nc2nnns2)C1 + [CH2]CCC1CCNCC1	3.723
C-C	[CH2]C1CCCN(C=Nc2nnns2)C1 + [CH2]CC1CCNCC1	3.674
C-C	[CH2]CC1CCCN(C=Nc2nnns2)C1 + [CH2]C1CCNCC1	3.670
C-C	[CH2]CCC1CCCN(C=Nc2nnns2)C1 + [CH]1CCNCC1	3.662
C-H	[C](=Nc1nnns1)N1CCCC(CCCC2CCNCC2)C1 + hydrogen atom ([H])	4.329
C-H	[CH]1CCC(CCCC2CCNCC2)CN1C=Nc1nnns1 + hydrogen atom ([H])	3.884
C-H	[CH]1CC(CCCC2CCNCC2)CN(C=Nc2nnns2)C1 + hydrogen atom ([H])	4.091
C-H	[CH]1CCN(C=Nc2nnns2)CC1CCCC1CCNCC1 + hydrogen atom ([H])	4.186
C-H	C(=Nc1nnns1)N1CCC[C](CCCC2CCNCC2)C1 + hydrogen atom ([H])	4.200
C-H	[CH](CCC1CCNCC1)C1CCCN(C=Nc2nnns2)C1 + hydrogen atom ([H])	4.226
C-H	[CH](CC1CCNCC1)CC1CCCN(C=Nc2nnns2)C1 + hydrogen atom ([H])	4.084
C-H	[CH](CCC1CCCN(C=Nc2nnns2)C1)C1CCNCC1 + hydrogen atom ([H])	4.300
C-H	C(=Nc1nnns1)N1CCCC(CCC[C]2CCNCC2)C1 + hydrogen atom ([H])	4.095
C-H	[CH]1CNCCC1CCCC1CCCN(C=Nc2nnns2)C1 + hydrogen atom ([H])	4.161
C-H	[CH]1CC(CCCC2CCCN(C=Nc3nnns3)C2)CCN1 + hydrogen atom ([H])	3.942
N-H	C(=Nc1nnns1)N1CCCC(CCCC2CC[N]CC2)C1 + hydrogen atom ([H])	4.102
C-H	[CH]1C(CCCC2CCNCC2)CCCN1C=Nc1nnns1 + hydrogen atom ([H])	3.882